## Calculated proton affinity by substituent (isolated molecules, 298.15 K, ±0.5 kcal/mol)

{"substituent": "carboxy", "molecule": "O=C(O)CNC(=O)OCCO", "product": "O=C(O)CNC(=[OH+])OCCO", "proton_affinity_kcal_per_mol": 216.2}
{"substituent": "acetyl", "molecule": "CC(=O)CNC(=O)OCCO", "product": "CC(=O)CNC(=[OH+])OCCO", "proton_affinity_kcal_per_mol": 218.2}
{"substituent": "benzyl", "molecule": "O=C(NCCc1ccccc1)OCCO", "product": "OCCOC(=[OH+])NCCc1ccccc1", "proton_affinity_kcal_per_mol": 221.3}
{"substituent": "methoxycarbonyl", "molecule": "COC(=O)CNC(=O)OCCO", "product": "COC(=O)CNC(=[OH+])OCCO", "proton_affinity_kcal_per_mol": 218.3}
{"substituent": "hydroxymethyl", "molecule": "O=C(NCCO)OCCO", "product": "OCCNC(=[OH+])OCCO", "proton_affinity_kcal_per_mol": 220.2}
{"substituent": "methoxy", "molecule": "COCNC(=O)OCCO", "product": "COCNC(=[OH+])OCCO", "proton_affinity_kcal_per_mol": 214.9}
{"substituent": "bromo", "molecule": "O=C(NCBr)OCCO", "product": "OCCOC(=[OH+])NCBr", "proton_affinity_kcal_per_mol": 211.2}
{"substituent": "ethynyl", "molecule": "C#CCNC(=O)OCCO", "product": "C#CCNC(=[OH+])OCCO", "proton_affinity_kcal_per_mol": 215.7}
{"substituent": "cyclopropyl", "molecule": "O=C(NCC1CC1)OCCO", "product": "OCCOC(=[OH+])NCC1CC1", "proton_affinity_kcal_per_mol": 219.6}
{"substituent": "ethyl", "molecule": "CCCNC(=O)OCCO", "product": "CCCNC(=[OH+])OCCO", "proton_affinity_kcal_per_mol": 218.8}
{"substituent": "nitro", "molecule": "O=C(NC[N+](=O)[O-])OCCO", "product": "O=[N+]([O-])CNC(=[OH+])OCCO", "proton_affinity_kcal_per_mol": 207.8}
{"substituent": "methylthio", "molecule": "CSCNC(=O)OCCO", "product": "CSCNC(=[OH+])OCCO", "proton_affinity_kcal_per_mol": 212.2}